Vibrations (calculated, gas phase, harmonic)

O=C1OC[C@H](c2ccco2)[C@H]1Cl, C8H7ClO3:

Harmonic vibrations (cm^-1): 44, 56, 82, 142, 198, 216, 285, 347, 360, 479, 550, 608, 618, 688, 704, 753, 795, 826, 847, 884, 899, 918, 945, 972, 1031, 1070, 1077, 1102, 1124, 1168, 1183, 1207, 1234, 1263, 1276, 1288, 1322, 1360, 1407, 1425, 1531, 1554, 1654, 1870, 3075, 3081, 3093, 3151, 3261, 3272, 3295
Zero-point energy: 3.818 eV
Entropy at 298.15 K (vibrations below 60 cm^-1 counted as 60): 422.9 J/(mol K)
Rotational constants (GHz): 1.545, 0.558, 0.460

O=C1OC[C@H](c2ccco2)[C@H]1F, C8H7FO3:

Harmonic vibrations (cm^-1): 46, 63, 90, 148, 214, 259, 312, 348, 392, 539, 566, 608, 632, 689, 719, 753, 800, 827, 884, 898, 904, 933, 960, 1032, 1065, 1078, 1094, 1121, 1158, 1181, 1201, 1226, 1233, 1268, 1290, 1309, 1364, 1385, 1417, 1430, 1533, 1555, 1655, 1876, 3065, 3077, 3085, 3152, 3261, 3272, 3295
Zero-point energy: 3.860 eV
Entropy at 298.15 K (vibrations below 60 cm^-1 counted as 60): 413.4 J/(mol K)
Rotational constants (GHz): 2.287, 0.573, 0.520